## Computed reaction enthalpies from bond strengths (isolated molecules, 298.15 K, bond dissociation enthalpies in kJ/mol, machine-learned potential, ±2 kJ/mol)

CC(C)c1cc(CO)n[nH]1 + hydrogen fluoride, F → CC(C)F + OCc1cc[nH]n1; broken C-C in CC(C)c1cc(CO)n[nH]1 454.9, F-H in hydrogen fluoride, F 570.3; formed C-F in CC(C)F 482.4, C-H in OCc1cc[nH]n1 500.1; ΔH 1025.2 - 982.5 = 42.7 kJ/mol